Calculated positions (Å) and forces (meV/Å, ±9), distorted molecules. Atoms in the order of the SMILES, hydrogens last

## CO[C@@H]1C=C1C(F)(F)F

Energy above the relaxed shape: 6487 meV

14
positions, forces
C -0.246 2.145 0.228 13140 6696 -160
O 0.916 1.348 -0.420 -2913 3695 -2206
C 1.050 0.147 0.019 1725 -3267 4424
C 1.353 -1.085 -0.737 15501 -1450 -10327
C 0.328 -1.099 -0.241 -19278 -282 8500
C -1.286 -1.741 0.183 5207 -1004 -10357
F -1.316 -2.138 1.365 -1968 169 1526
F -1.333 -2.880 -0.811 574 412 3114
F -2.204 -1.046 -0.596 75 865 3890
H 0.437 2.468 1.305 -2969 -1053 -2538
H -1.040 1.629 0.312 -5952 -3189 356
H 0.032 3.174 -0.442 -2260 -2827 1840
H 1.455 0.126 1.044 315 219 -159
H 2.035 -1.568 -1.559 -1193 1015 2097

## CC#C[C@@H]1C(=O)OC[C@H]1C1CC1

Energy above the relaxed shape: 344 meV

24
positions, forces
C 0.017 2.495 3.112 -1270 176 -1204
C -0.198 1.906 1.776 327 189 -238
C -0.305 1.464 0.653 109 802 1935
C -0.509 0.921 -0.631 -212 -630 -2042
C -1.923 1.184 -1.218 1637 -2771 -751
O -2.614 2.103 -1.096 -1743 2643 554
O -2.290 0.112 -2.011 895 11 553
C -1.211 -0.865 -2.007 -1026 -200 127
C -0.404 -0.612 -0.744 1782 655 -1678
C 1.031 -1.159 -0.863 -1148 1739 -125
C 1.815 -1.384 0.391 -1287 -371 330
C 1.313 -2.525 -0.450 -47 -2390 119
H 0.511 3.455 3.050 -4 224 -102
H -0.963 2.610 3.584 307 88 133
H 0.619 1.847 3.679 711 -828 907
H 0.189 1.380 -1.371 -334 -249 390
H -1.686 -1.855 -2.041 230 292 26
H -0.634 -0.716 -2.911 283 7 -137
H -0.879 -1.023 0.093 -744 -789 1281
H 1.588 -0.753 -1.690 23 32 -257
H 2.846 -1.174 0.408 924 183 -33
H 1.272 -1.207 1.308 167 61 59
H 0.444 -3.131 -0.072 1124 662 -357
H 2.061 -3.109 -1.026 -707 463 510

## O=C(O)COC(=O)CC(=O)OO

Energy above the relaxed shape: 281 meV

18
positions, forces
O -2.584 -1.166 -0.233 406 75 -541
C -2.136 -1.401 0.849 -1414 55 485
O -2.827 -2.145 1.750 -468 -596 -376
C -0.879 -0.811 1.454 -1382 639 -591
O -0.266 0.026 0.470 516 -1407 959
C 0.429 -0.719 -0.427 -950 574 -425
O 0.460 -1.916 -0.458 305 316 190
C 0.960 0.234 -1.454 -147 -355 -825
C 1.693 1.368 -0.849 961 413 404
O 2.604 1.278 -0.041 -1140 345 -798
O 1.269 2.545 -1.383 611 -855 892
O 2.014 3.605 -0.794 8 1043 -152
H -3.642 -2.509 1.302 1353 743 507
H -1.156 -0.182 2.281 -153 335 188
H -0.321 -1.624 1.842 1146 -536 10
H 1.639 -0.314 -2.084 394 -170 -242
H 0.149 0.593 -2.106 106 -147 455
H 2.614 3.168 -0.160 -151 -472 -138

## C=C[C@@H](S)C[C@@H](C=C)[S@](C)=O

Energy above the relaxed shape: 2519 meV

25
positions, forces
C -1.251 0.663 3.414 6474 -1538 7807
C -1.923 0.787 2.406 -2679 879 -9127
C -1.358 0.668 0.941 -5346 -1568 -216
S -1.578 2.171 0.005 -418 462 -228
C -0.061 0.139 0.835 5724 -2645 1072
C 0.550 -0.217 -0.618 -1606 -620 3329
C 2.020 -0.237 -0.611 -431 -425 -119
C 2.711 0.424 -1.500 2651 1920 -2173
S -0.131 -1.923 -0.915 2051 1587 -3013
C 0.207 -1.660 -2.791 -1659 -7682 2465
O -1.579 -1.866 -0.858 -1688 -130 603
H -1.715 0.830 4.392 416 -187 -201
H -0.115 0.337 3.422 -2500 810 -13
H -2.935 1.073 2.381 -1157 315 240
H -2.083 -0.122 0.365 1401 1907 1289
H -0.910 2.944 0.854 195 268 137
H 0.045 -0.821 1.503 -342 1373 -1211
H 0.712 0.798 1.315 -642 -152 -350
H 0.121 0.518 -1.259 -163 241 -1014
H 2.579 -0.864 0.035 24 -558 983
H 3.871 0.466 -1.554 -2212 -328 300
H 2.216 1.051 -2.271 308 -447 627
H 1.188 -1.637 -2.991 3561 610 -634
H -0.158 -2.725 -3.224 627 2423 786
H -0.382 -0.957 -3.149 -2593 3485 -1340